A distorted molecule: computed positions (pm) and forces (nN, ±0.014); atoms in the order of the SMILES, hydrogens last

**CN(C)N[C@@H](C(N)=O)C(=O)O**

Energy above the relaxed shape: 823 zJ

atom x y z Fx Fy Fz
C1 182.7 123.2 -19.9 19.513 -18.037 12.809
N2 135.0 -7.5 -16.1 -2.515 -2.915 -1.463
C3 228.9 -92.4 40.5 -0.737 -2.400 8.423
N4 14.6 -22.5 60.9 -2.395 2.951 -2.647
C5 -103.2 27.9 -29.9 9.865 -0.581 -2.099
C6 -195.1 -72.7 -54.5 3.923 -14.652 4.437
N7 -162.4 -204.1 -6.9 0.304 5.444 -0.756
O8 -288.5 -64.5 -122.6 -8.616 3.439 -5.368
C9 -168.3 142.6 19.9 2.359 12.982 8.572
O10 -118.9 220.5 106.8 0.723 -4.559 -2.348
O11 -281.3 186.4 -24.5 -2.413 -7.159 -5.166
H12 140.0 174.3 -69.0 -17.905 19.909 -16.856
H13 207.4 150.6 78.1 0.716 2.107 2.115
H14 274.9 113.8 -85.6 -0.486 0.299 1.996
H15 190.5 -193.3 52.5 -0.602 0.021 -0.031
H16 316.4 -105.8 -7.7 4.356 0.448 -3.386
H17 265.1 -64.1 156.2 -1.593 -0.347 -3.918
H18 20.4 53.0 129.4 -0.499 -0.055 0.799
H19 -60.6 44.1 -142.3 -1.003 0.219 4.156
H20 -76.8 -210.6 44.3 -0.008 -0.662 0.570
H21 -229.5 -275.9 -20.9 -0.284 -0.612 -0.114
H22 -298.2 95.6 -79.4 -2.702 4.162 0.275